Conformers, calculated (gas phase, atoms numbered as in the SMILES, hydrogens last, ±0.1 kcal/mol)

**COc1ccc(CC(=O)NCOC(F)(F)F)cc1**

conformer: shape, relative energy (kcal/mol)
- 1: C1-O2-C3-C4 0°; C5-C6-C7-C8 103°; C6-C7-C8-O9 163°; C7-C8-N10-C11 175°; C8-N10-C11-O12 -90°, 0.00
- 2: C1-O2-C3-C4 0°; C5-C6-C7-C8 -83°; C6-C7-C8-O9 166°; C7-C8-N10-C11 174°; C8-N10-C11-O12 -91°, 0.92
- 3: C1-O2-C3-C4 1°; C5-C6-C7-C8 99°; C6-C7-C8-O9 166°; C7-C8-N10-C11 174°; C8-N10-C11-O12 -89°, 0.98
- 4: C1-O2-C3-C4 0°; C5-C6-C7-C8 -133°; C6-C7-C8-O9 -105°; C7-C8-N10-C11 10°; C8-N10-C11-O12 79°, 2.71

**COc1cnc(NO)s1**

- 1: C1-O2-C3-C4 0°; N5-C6-N7-O8 147°; C6-N7-O8-H15 126°, 0.00
- 2: C1-O2-C3-C4 127°; N5-C6-N7-O8 146°; C6-N7-O8-H15 126°, 1.02
- 3: C1-O2-C3-C4 0°; N5-C6-N7-O8 -7°; C6-N7-O8-H15 -4°; hydrogen bond O8-H···N5 1.98 Å, 1.83
- 4: C1-O2-C3-C4 176°; N5-C6-N7-O8 -5°; C6-N7-O8-H15 -6°; hydrogen bond O8-H···N5 1.98 Å, 3.61

**CS/C=N/OC(=O)CCC#N**

- 1: C1-S2-C3-N4 0°; C3-N4-O5-C6 180°; N4-O5-C6-O7 0°; O5-C6-C8-C9 -179°; C6-C8-C9-C10 -180°, 0.00
- 2: C1-S2-C3-N4 0°; C3-N4-O5-C6 -180°; N4-O5-C6-O7 -180°; O5-C6-C8-C9 -180°; C6-C8-C9-C10 180°, 0.21
- 3: C1-S2-C3-N4 0°; C3-N4-O5-C6 171°; N4-O5-C6-O7 -4°; O5-C6-C8-C9 160°; C6-C8-C9-C10 -71°, 0.73
- 4: C1-S2-C3-N4 -1°; C3-N4-O5-C6 179°; N4-O5-C6-O7 -179°; O5-C6-C8-C9 175°; C6-C8-C9-C10 -74°, 1.48